Calculated conformers (isolated molecules, atoms numbered as in the SMILES, hydrogens last, machine-learned potential, ±0.1 kcal/mol)

CS[C@@]12C[C@@H](/C=N\c3nccc(Cl)c3F)S[C@@H]1S[C@H]2N(C)C:

conformer: shape | energy above the lowest (kcal/mol)
- 1: C1-S2-C3-C4 58°; C4-C5-C6-N7 -78°; C6-N7-C8-N9 88°; S18-C19-N20-C21 -82° | 0.00
- 2: C1-S2-C3-C4 64°; C4-C5-C6-N7 -98°; C6-N7-C8-N9 58°; S18-C19-N20-C21 -82° | 0.21
- 3: C1-S2-C3-C4 59°; C4-C5-C6-N7 -109°; C6-N7-C8-N9 55°; S18-C19-N20-C21 -85° | 0.34
- 4: C1-S2-C3-C4 58°; C4-C5-C6-N7 -122°; C6-N7-C8-N9 -113°; S18-C19-N20-C21 39° | 1.21
- 5: C1-S2-C3-C4 -174°; C4-C5-C6-N7 -118°; C6-N7-C8-N9 -107°; S18-C19-N20-C21 -55° | 2.01

CS[C@@]12C[C@H](/C=N/c3nccc(Cl)c3F)S[C@@H]1S[C@@H]2N(C)C:

- 1: C1-S2-C3-C4 -168°; C4-C5-C6-N7 124°; C6-N7-C8-N9 29°; S18-C19-N20-C21 -178° | 0.00
- 2: C1-S2-C3-C4 -168°; C4-C5-C6-N7 123°; C6-N7-C8-N9 -31°; S18-C19-N20-C21 59° | 0.13
- 3: C1-S2-C3-C4 -50°; C4-C5-C6-N7 126°; C6-N7-C8-N9 33°; S18-C19-N20-C21 -178° | 0.87
- 4: C1-S2-C3-C4 -49°; C4-C5-C6-N7 123°; C6-N7-C8-N9 -31°; S18-C19-N20-C21 -178° | 1.01
- 5: C1-S2-C3-C4 -167°; C4-C5-C6-N7 8°; C6-N7-C8-N9 32°; S18-C19-N20-C21 60° | 1.55

CS[C@@]12C[C@@H](CO)[C@@H](Br)C[C@]1([Si](C)(CCl)CCl)CCO2:

- 1: C1-S2-C3-C4 64°; C4-C5-C6-O7 175°; C5-C6-O7-H29 -85°; C10-C11-Si12-C13 95°; C11-Si12-C14-Cl15 179°; S2 on C3 equatorial; O20 on C3 axial; C6 on C5 equatorial; Br9 on C8 axial; Si12 on C11 axial; C18 on C11 equatorial | 0.00
- 2: C1-S2-C3-C4 63°; C4-C5-C6-O7 -177°; C5-C6-O7-H29 -169°; C10-C11-Si12-C13 -144°; C11-Si12-C14-Cl15 -169°; S2 on C3 equatorial; O20 on C3 axial; C6 on C5 equatorial; Br9 on C8 axial; Si12 on C11 axial; C18 on C11 equatorial | 0.30
- 3: C1-S2-C3-C4 61°; C4-C5-C6-O7 -68°; C5-C6-O7-H29 174°; C10-C11-Si12-C13 -144°; C11-Si12-C14-Cl15 -165°; S2 on C3 equatorial; O20 on C3 axial; C6 on C5 equatorial; Br9 on C8 axial; Si12 on C11 axial; C18 on C11 equatorial | 1.10
- 4: C1-S2-C3-C4 63°; C4-C5-C6-O7 -178°; C5-C6-O7-H29 73°; C10-C11-Si12-C13 -29°; C11-Si12-C14-Cl15 -173°; S2 on C3 equatorial; O20 on C3 axial; C6 on C5 equatorial; Br9 on C8 axial; Si12 on C11 axial; C18 on C11 equatorial | 2.23
- 5: C1-S2-C3-C4 60°; C4-C5-C6-O7 -178°; C5-C6-O7-H29 -169°; C10-C11-Si12-C13 -31°; C11-Si12-C14-Cl15 -135°; S2 on C3 equatorial; O20 on C3 axial; C6 on C5 equatorial; Br9 on C8 axial; Si12 on C11 axial; C18 on C11 equatorial | 2.52

CS[C@@]12C[C@@H](CO)[C@H](Br)C[C@]1([Si](C)(CCl)CCl)CCO2:

- 1: C1-S2-C3-C4 62°; C4-C5-C6-O7 63°; C5-C6-O7-H29 169°; C10-C11-Si12-C13 88°; C11-Si12-C14-Cl15 178°; S2 on C3 equatorial; O20 on C3 axial; C6 on C5 equatorial; Br9 on C8 equatorial; Si12 on C11 axial; C18 on C11 equatorial | 0.00
- 2: C1-S2-C3-C4 61°; C4-C5-C6-O7 61°; C5-C6-O7-H29 163°; C10-C11-Si12-C13 -150°; C11-Si12-C14-Cl15 -175°; S2 on C3 equatorial; O20 on C3 axial; C6 on C5 equatorial; Br9 on C8 equatorial; Si12 on C11 axial; C18 on C11 equatorial | 1.24
- 3: C1-S2-C3-C4 62°; C4-C5-C6-O7 62°; C5-C6-O7-H29 165°; C10-C11-Si12-C13 85°; C11-Si12-C14-Cl15 83°; S2 on C3 equatorial; O20 on C3 axial; C6 on C5 equatorial; Br9 on C8 equatorial; Si12 on C11 axial; C18 on C11 equatorial | 1.55
- 4: C1-S2-C3-C4 61°; C4-C5-C6-O7 -57°; C5-C6-O7-H29 -172°; C10-C11-Si12-C13 -144°; C11-Si12-C14-Cl15 -65°; S2 on C3 equatorial; O20 on C3 axial; C6 on C5 equatorial; Br9 on C8 equatorial; Si12 on C11 axial; C18 on C11 equatorial | 1.73
- 5: C1-S2-C3-C4 139°; C4-C5-C6-O7 63°; C5-C6-O7-H29 165°; C10-C11-Si12-C13 87°; C11-Si12-C14-Cl15 82°; S2 on C3 equatorial; O20 on C3 axial; C6 on C5 equatorial; Br9 on C8 equatorial; Si12 on C11 axial; C18 on C11 equatorial | 3.58

CS[C@@]12C[C@H](CO)[C@@H](Br)C[C@@]1([Si](C)(CCl)CCl)CCO2:

- 1: C1-S2-C3-C4 76°; C4-C5-C6-O7 -66°; C5-C6-O7-H29 -170°; C10-C11-Si12-C13 152°; C11-Si12-C14-Cl15 61°; S2 on C3 axial; O20 on C3 equatorial; C6 on C5 equatorial; Br9 on C8 equatorial; Si12 on C11 axial; C18 on C11 equatorial | 0.00
- 2: C1-S2-C3-C4 76°; C4-C5-C6-O7 -68°; C5-C6-O7-H29 -179°; C10-C11-Si12-C13 41°; C11-Si12-C14-Cl15 -84°; S2 on C3 axial; O20 on C3 equatorial; C6 on C5 equatorial; Br9 on C8 equatorial; Si12 on C11 axial; C18 on C11 equatorial | 1.04
- 3: C1-S2-C3-C4 66°; C4-C5-C6-O7 60°; C5-C6-O7-H29 76°; C10-C11-Si12-C13 -29°; C11-Si12-C14-Cl15 -54°; S2 on C3 axial; O20 on C3 equatorial; C6 on C5 equatorial; Br9 on C8 equatorial; Si12 on C11 axial; C18 on C11 equatorial | 2.46
- 4: C1-S2-C3-C4 72°; C4-C5-C6-O7 -69°; C5-C6-O7-H29 -93°; C10-C11-Si12-C13 -163°; C11-Si12-C14-Cl15 76°; S2 on C3 axial; O20 on C3 equatorial; C6 on C5 equatorial; Br9 on C8 equatorial; Si12 on C11 axial; C18 on C11 equatorial | 3.28
- 5: C1-S2-C3-C4 67°; C4-C5-C6-O7 -64°; C5-C6-O7-H29 -173°; C10-C11-Si12-C13 -38°; C11-Si12-C14-Cl15 -167°; S2 on C3 axial; O20 on C3 equatorial; C6 on C5 equatorial; Br9 on C8 equatorial; Si12 on C11 axial; C18 on C11 equatorial | 3.57

CS[C@@]12C[C@H](CO)[C@@H](Br)C[C@]1([Si](C)(CCl)CCl)CCO2:

- 1: C1-S2-C3-C4 63°; C4-C5-C6-O7 -70°; C5-C6-O7-H29 29°; C10-C11-Si12-C13 -155°; C11-Si12-C14-Cl15 -66°; hydrogen bond O7-H···O20 1.89 Å | 0.00
- 2: C1-S2-C3-C4 65°; C4-C5-C6-O7 -61°; C5-C6-O7-H29 -166°; C10-C11-Si12-C13 -75°; C11-Si12-C14-Cl15 174°; S2 on C3 axial; O20 on C3 equatorial; C6 on C5 equatorial; Br9 on C8 equatorial; Si12 on C11 equatorial; C18 on C11 axial | 1.37
- 3: C1-S2-C3-C4 68°; C4-C5-C6-O7 -61°; C5-C6-O7-H29 -164°; C10-C11-Si12-C13 34°; C11-Si12-C14-Cl15 60°; S2 on C3 axial; O20 on C3 equatorial; C6 on C5 equatorial; Br9 on C8 equatorial; Si12 on C11 equatorial; C18 on C11 axial | 1.75
- 4: C1-S2-C3-C4 65°; C4-C5-C6-O7 -61°; C5-C6-O7-H29 -167°; C10-C11-Si12-C13 173°; C11-Si12-C14-Cl15 -72°; S2 on C3 axial; O20 on C3 equatorial; C6 on C5 equatorial; Br9 on C8 equatorial; Si12 on C11 equatorial; C18 on C11 axial | 2.51
- 5: C1-S2-C3-C4 63°; C4-C5-C6-O7 -72°; C5-C6-O7-H29 33°; C10-C11-Si12-C13 -177°; C11-Si12-C14-Cl15 -180°; hydrogen bond O7-H···O20 1.89 Å | 2.73